Computed electron affinities of radicals (isolated molecules, 298.15 K, machine-learned potential, ±2 kJ/mol):

radical: anion; electron affinity (kJ/mol)
CC(C)C([O])C(C)O: CC(C)C([O-])C(C)O; 249
CC(C)C(O)C(C)[O]: CC(C)C(O)C(C)[O-]; 238
CC(C)C([O])C(O)CS(C)=O: CC(C)C([O-])C(O)CS(C)=O; 291
CC(C)C(O)C([O])CS(C)=O: CC(C)C(O)C([O-])CS(C)=O; 279
CC(C)C(O)C(O)[CH]S(C)=O: CC(C)C(O)C(O)[CH-]S(C)=O; 216
[CH2]S(=O)CC(O)C(O)C(C)C: [CH2-]S(=O)CC(O)C(O)C(C)C; 221
CC(C)C([O])C(O)Cc1ccncc1: CC(C)C([O-])C(O)Cc1ccncc1; 279
CC(C)C(O)C([O])Cc1ccncc1: CC(C)C(O)C([O-])Cc1ccncc1; 287
CC([O])C(N)O: CC([O-])C(N)O; 244
CC(O)C([NH])O: CC(O)C([NH-])O; 180
CC(O)C(N)[O]: CC(O)C(N)[O-]; 254
CC([O])C(O)B(O)O: CC([O-])C(O)B(O)O; 263
CC(O)C(O)B([O])O: CC(O)C(O)B([O-])O; 309
CC([O])C(O)C(F)(F)F: CC([O-])C(O)C(F)(F)F; 297
CC(O)C([O])C(F)(F)F: CC(O)C([O-])C(F)(F)F; 312